## Reaction enthalpies from bond strengths, computed (isolated molecules, 298.15 K, bond dissociation enthalpies in kcal/mol, from a machine-learned potential, ±0.5 kcal/mol)

C#CCCC(O)CO + hydrogen peroxide, OO -> OCO + C#CCCC(O)O; broken C-C in C#CCCC(O)CO 84.4, O-O in hydrogen peroxide, OO 50.1; formed C-O in OCO 98.7, C-O in C#CCCC(O)O 99.5; ΔH 134.5 - 198.2 = -63.7 kcal/mol

C=C(C)C(C)O + hydrogen chloride, Cl -> C=C(C)C(O)CCl + hydrogen, [H][H]; broken C-H in C=C(C)C(C)O 102.6, Cl-H in hydrogen chloride, Cl 103.0; formed C-Cl in C=C(C)C(O)CCl 85.8, H-H in hydrogen, [H][H] 104.1; ΔH 205.6 - 189.9 = 15.7 kcal/mol

C=C(C)C(O)CC=O + hydrogen peroxide, OO -> water, O + C=C(C)C(O)C(O)C=O; broken H-C in C=C(C)C(O)CC=O 93.3, O-O in hydrogen peroxide, OO 50.1; formed H-O in water, O 118.6, C-O in C=C(C)C(O)C(O)C=O 89.3; ΔH 143.4 - 207.9 = -64.5 kcal/mol